Calculated isomers (gas phase, 298.15 K):

C10H13NO2S (±1 kJ/mol):

| isomer | relative enthalpy (kJ/mol) |
| --- | --- |
| C[S@@](=O)/C=C\[C@@H](O)c1ccc(N)cc1 | 5.5 |
| C[S@@](=O)/C=C\[C@H](O)c1ccc(N)cc1 | 3.7 |
| C[S@@](=O)/C=C/[C@H](O)c1ccc(N)cc1 | 0.2 |
| C[S@@](=O)/C=C/[C@@H](O)c1ccc(N)cc1 | 0.0 |

C12H12BrCl (±1 kJ/mol):

| isomer | relative enthalpy (kJ/mol) |
| --- | --- |
| Clc1ccc([C@@H]2C=CCC[C@@H]2Br)cc1 | 5.7 |
| Clc1ccc([C@@H]2C=CCC[C@H]2Br)cc1 | 0.0 |

C18H22O6 (±1.4 kJ/mol):

| isomer | relative enthalpy (kJ/mol) |
| --- | --- |
| CC/C(=C\OC(=O)[C@@H]1C[C@@H](C(=O)O)C[C@@H](OC)O1)c1ccccc1 | 9.4 |
| CC/C(=C/OC(=O)[C@@H]1C[C@@H](C(=O)O)C[C@@H](OC)O1)c1ccccc1 | 4.6 |
| CC/C(=C\OC(=O)[C@@H]1C[C@@H](C(=O)O)C[C@H](OC)O1)c1ccccc1 | 2.9 |
| CC/C(=C/OC(=O)[C@@H]1C[C@H](C(=O)O)C[C@@H](OC)O1)c1ccccc1 | 0.0 |

C15H20N3O3P (±4 kJ/mol):

| isomer | relative enthalpy (kJ/mol) |
| --- | --- |
| CC(=O)c1conc1[C@@H](C)N(O)c1ccnc(P(C)C)c1C | 271.1 |
| COC(=O)c1occ(CNc2ccc(N)cc2P(C)C)c1N | 0.0 |

C7H11F3N4O3 (±3 kJ/mol):

| isomer | relative enthalpy (kJ/mol) |
| --- | --- |
| CN(C)CO[C@@H](COC(F)(F)F)c1nnon1 | 482.3 |
| NNc1oc(C(F)(F)F)c(NN)c1OCCO | 480.2 |
| NC(=O)[C@@H]1N(C(=O)O)[C@H](N)CCN1C(F)(F)F | 0.0 |

C5H12N2O3S2 (±2 kJ/mol):

| isomer | relative enthalpy (kJ/mol) |
| --- | --- |
| NS(=O)(=O)[C@@H]1CSC[C@H]1CNO | 148.4 |
| NS(=O)(=O)[C@@H]1C[C@H](O)CNCS1 | 58.4 |
| CS[C@@H](N)C(=O)NCS(C)(=O)=O | 5.3 |
| CSCNS(=O)(=O)CNC(C)=O | 0.0 |

C8H14N2O4S (±1 kJ/mol):

| isomer | relative enthalpy (kJ/mol) |
| --- | --- |
| CS(=O)(=O)[C@@H]1CN[C@H]2N[C@H](C(=O)O)C[C@@H]21 | 61.5 |
| CS(=O)(=O)[C@@H]1CN[C@@H]2N[C@H](C(=O)O)C[C@H]21 | 59.0 |
| CS(=O)(=O)[C@@H]1CN[C@@H]2N[C@@H](C(=O)O)C[C@H]21 | 55.5 |
| CS(=O)(=O)[C@@H]1CN[C@H]2N[C@@H](C(=O)O)C[C@H]21 | 0.0 |

C8H13BN2O4S2 (±1.1 kJ/mol):

| isomer | relative enthalpy (kJ/mol) |
| --- | --- |
| O=C(O)[C@@]12CSC[C@@H]1S[C@@H]1NCN(B(O)O)[C@H]12 | 48.6 |
| O=C(O)[C@@]12CSC[C@@H]1S[C@H]1NCN(B(O)O)[C@@H]12 | 30.6 |
| O=C(O)[C@@]12CSC[C@H]1S[C@@H]1NCN(B(O)O)[C@@H]12 | 15.9 |
| O=C(O)[C@@]12CSC[C@@H]1S[C@@H]1NCN(B(O)O)[C@@H]12 | 0.0 |